Electron affinities of radicals (calculated, gas phase, 298.15 K, ±0.03 eV)

| radical | anion | electron affinity (eV) |
| --- | --- | --- |
| c1ccc2c3c([nH]c2c1)CC[N]3 | c1ccc2c3c([nH]c2c1)CC[N-]3 | 0.912 |
| CC(C)(C)C([NH])(O)CCc1ccccc1 | CC(C)(C)C([NH-])(O)CCc1ccccc1 | 1.691 |
| O=C(O)[CH]NC(=O)OCc1ccccc1 | O=C(O)[CH-]NC(=O)OCc1ccccc1 | 1.726 |
| c1ccc2c(c1)[N]C1=C2NCC1 | c1ccc2c3c([n-]c2c1)CCN3 | 1.737 |
| C=C(C)[CH]C(=O)Oc1ccccc1 | C=C(C)[CH-]C(=O)Oc1ccccc1 | 2.067 |
| CC(C)(C)C(N)([O])CCc1ccccc1 | CC(C)(C)C(N)([O-])CCc1ccccc1 | 2.398 |
| O=C(O)C[N]C(=O)OCc1ccccc1 | O=C(O)C[N-]C(=O)OCc1ccccc1 | 3.628 |
| [O]C(=O)CNC(=O)OCc1ccccc1 | O=C([O-])CNC(=O)OCc1ccccc1 | 4.037 |
| [O]C(=O)c1cc(Cl)no1 | O=C([O-])c1cc(Cl)no1 | 4.348 |